## Computed isomers (isolated molecules, 298.15 K)

### C9H10O4 (±0.6 kcal/mol)

isomer	ΔH relative to the lowest isomer listed (kcal/mol)
O=C(CO)OCOc1ccccc1	0.0
CC(=O)COC(=O)Cc1ccco1	5.8
C#CCCC(=O)OC(=O)CC(C)=O	24.7
O=C(Cc1ccco1)OC[C@H]1CO1	34.8
COc1ccc(CC(=O)OO)cc1	51.2
CC(=O)OOCOc1ccccc1	53.8

### C15H25N7O (±0.3 kcal/mol)

isomer	ΔH relative to the lowest isomer listed (kcal/mol)
CCCN1C[C@H](C)C[C@H]1C(=O)N[C@@H]1CCNc2nnncc2N1	0.0
CCCN1C[C@H](C)C[C@H]1C(=O)N[C@H]1CCNc2nnncc2N1	0.7
CCCN1C[C@H](C)C[C@@H]1C(=O)N[C@@H]1CCNc2nnncc2N1	6.0
CCCN1C[C@H](C)C[C@@H]1C(=O)N[C@H]1CCNc2nnncc2N1	6.6

### C15H20N4O2S (±0.3 kcal/mol)

isomer	ΔH relative to the lowest isomer listed (kcal/mol)
O=C(C1CC1)[C@H](c1cnnnc1)[C@@H](O)[C@]12CCS[C@H]1CCN2	0.0
O=C(C1CC1)[C@H](c1cnnnc1)[C@H](O)[C@]12CCS[C@H]1CCN2	0.6
O=C(C1CC1)[C@H](c1cnnnc1)[C@@H](O)[C@]12CCS[C@@H]1CCN2	16.5
O=C(C1CC1)[C@H](c1cnnnc1)[C@H](O)[C@]12CCS[C@@H]1CCN2	18.6

### C8H13ClO2S (±0.2 kcal/mol)

isomer	ΔH relative to the lowest isomer listed (kcal/mol)
CS(=O)(=O)[C@H]1C=CCC[C@@H]1CCl	0.0
CS(=O)(=O)[C@H]1C=CCC[C@H]1CCl	2.0